Bond dissociation enthalpy by substituent (computed, isolated molecules, 298.15 K, from a machine-learned potential, ±0.03 eV):

substituent: molecule | product | bond dissociation enthalpy (eV)
cyclopropyl: CC(=O)NCNS(=O)(=O)c1cccc(C2CC2)c1 | [CH2]NC(C)=O + [NH]S(=O)(=O)c1cccc(C2CC2)c1 | 3.842
hydroxymethyl: CC(=O)NCNS(=O)(=O)c1cccc(CO)c1 | [CH2]NC(C)=O + [NH]S(=O)(=O)c1cccc(CO)c1 | 3.799
formyl: CC(=O)NCNS(=O)(=O)c1cccc(C=O)c1 | [CH2]NC(C)=O + [NH]S(=O)(=O)c1cccc(C=O)c1 | 3.961
methyl: CC(=O)NCNS(=O)(=O)c1cccc(C)c1 | [CH2]NC(C)=O + Cc1cccc(S([NH])(=O)=O)c1 | 3.779
fluoro: CC(=O)NCNS(=O)(=O)c1cccc(F)c1 | [CH2]NC(C)=O + [NH]S(=O)(=O)c1cccc(F)c1 | 3.838
carboxy: CC(=O)NCNS(=O)(=O)c1cccc(C(=O)O)c1 | [CH2]NC(C)=O + [NH]S(=O)(=O)c1cccc(C(=O)O)c1 | 3.853
carbamoyl: CC(=O)NCNS(=O)(=O)c1cccc(C(N)=O)c1 | [CH2]NC(C)=O + [NH]S(=O)(=O)c1cccc(C(N)=O)c1 | 3.908
amino: CC(=O)NCNS(=O)(=O)c1cccc(N)c1 | [CH2]NC(C)=O + [NH]S(=O)(=O)c1cccc(N)c1 | 3.843
mercapto: CC(=O)NCNS(=O)(=O)c1cccc(S)c1 | [CH2]NC(C)=O + [NH]S(=O)(=O)c1cccc(S)c1 | 3.951
ethyl: CCc1cccc(S(=O)(=O)NCNC(C)=O)c1 | CCc1cccc(S([NH])(=O)=O)c1 + [CH2]NC(C)=O | 3.836
methoxy: COc1cccc(S(=O)(=O)NCNC(C)=O)c1 | COc1cccc(S([NH])(=O)=O)c1 + [CH2]NC(C)=O | 3.826
hydroxy: CC(=O)NCNS(=O)(=O)c1cccc(O)c1 | [CH2]NC(C)=O + [NH]S(=O)(=O)c1cccc(O)c1 | 3.923
methylthio: CSc1cccc(S(=O)(=O)NCNC(C)=O)c1 | CSc1cccc(S([NH])(=O)=O)c1 + [CH2]NC(C)=O | 3.913
bromo: CC(=O)NCNS(=O)(=O)c1cccc(Br)c1 | [CH2]NC(C)=O + [NH]S(=O)(=O)c1cccc(Br)c1 | 3.852
nitro: CC(=O)NCNS(=O)(=O)c1cccc([N+](=O)[O-])c1 | [CH2]NC(C)=O + [NH]S(=O)(=O)c1cccc([N+](=O)[O-])c1 | 3.831
chloro: CC(=O)NCNS(=O)(=O)c1cccc(Cl)c1 | [CH2]NC(C)=O + [NH]S(=O)(=O)c1cccc(Cl)c1 | 3.852
acetyl: CC(=O)NCNS(=O)(=O)c1cccc(C(C)=O)c1 | [CH2]NC(C)=O + CC(=O)c1cccc(S([NH])(=O)=O)c1 | 3.793
cyano: CC(=O)NCNS(=O)(=O)c1cccc(C#N)c1 | [CH2]NC(C)=O + N#Cc1cccc(S([NH])(=O)=O)c1 | 3.836
dimethylamino: CC(=O)NCNS(=O)(=O)c1cccc(N(C)C)c1 | [CH2]NC(C)=O + CN(C)c1cccc(S([NH])(=O)=O)c1 | 3.886
aminomethyl: CC(=O)NCNS(=O)(=O)c1cccc(CN)c1 | [CH2]NC(C)=O + [NH]S(=O)(=O)c1cccc(CN)c1 | 3.902
ethynyl: C#Cc1cccc(S(=O)(=O)NCNC(C)=O)c1 | C#Cc1cccc(S([NH])(=O)=O)c1 + [CH2]NC(C)=O | 3.852
isopropyl: CC(=O)NCNS(=O)(=O)c1cccc(C(C)C)c1 | [CH2]NC(C)=O + CC(C)c1cccc(S([NH])(=O)=O)c1 | 3.956
H: CC(=O)NCNS(=O)(=O)c1ccccc1 | [CH2]NC(C)=O + [NH]S(=O)(=O)c1ccccc1 | 3.782
vinyl: C=Cc1cccc(S(=O)(=O)NCNC(C)=O)c1 | C=Cc1cccc(S([NH])(=O)=O)c1 + [CH2]NC(C)=O | 3.948

formyl: CCCNC(=O)OCC=O | CC[CH]NC(=O)OCC=O + [H] | 4.092
hydroxy: CCCNC(=O)OCO | CC[CH]NC(=O)OCO + [H] | 4.093
methyl: CCCNC(=O)OCC | CC[CH]NC(=O)OCC + [H] | 4.075
tert-butyl: CCCNC(=O)OCC(C)(C)C | CC[CH]NC(=O)OCC(C)(C)C + [H] | 4.074
dimethylamino: CCCNC(=O)OCN(C)C | CC[CH]NC(=O)OCN(C)C + [H] | 4.107
vinyl: C=CCOC(=O)NCCC | C=CCOC(=O)N[CH]CC + [H] | 4.091
methylsulfonyl: CCCNC(=O)OCS(C)(=O)=O | CC[CH]NC(=O)OCS(C)(=O)=O + [H] | 4.150
benzyl: CCCNC(=O)OCCc1ccccc1 | CC[CH]NC(=O)OCCc1ccccc1 + [H] | 4.072
aminomethyl: CCCNC(=O)OCCN | CC[CH]NC(=O)OCCN + [H] | 4.083
carbamoyl: CCCNC(=O)OCC(N)=O | CC[CH]NC(=O)OCC(N)=O + [H] | 4.098
acetoxy: CCCNC(=O)OCOC(C)=O | CC[CH]NC(=O)OCOC(C)=O + [H] | 4.129
fluoro: CCCNC(=O)OCF | CC[CH]NC(=O)OCF + [H] | 4.179
acetamido: CCCNC(=O)OCNC(C)=O | CC[CH]NC(=O)OCNC(C)=O + [H] | 4.164
bromo: CCCNC(=O)OCBr | CC[CH]NC(=O)OCBr + [H] | 4.094
hydroxymethyl: CCCNC(=O)OCCO | CC[CH]NC(=O)OCCO + [H] | 4.083
cyclopropyl: CCCNC(=O)OCC1CC1 | CC[CH]NC(=O)OCC1CC1 + [H] | 4.083
nitro: CCCNC(=O)OC[N+](=O)[O-] | CC[CH]NC(=O)OC[N+](=O)[O-] + [H] | 4.124
methoxycarbonyl: CCCNC(=O)OCC(=O)OC | CC[CH]NC(=O)OCC(=O)OC + [H] | 4.097
ethynyl: C#CCOC(=O)NCCC | C#CCOC(=O)N[CH]CC + [H] | 4.083
methoxy: CCCNC(=O)OCOC | CC[CH]NC(=O)OCOC + [H] | 4.130
carboxy: CCCNC(=O)OCC(=O)O | CC[CH]NC(=O)OCC(=O)O + [H] | 4.119
chloro: CCCNC(=O)OCCl | CC[CH]NC(=O)OCCl + [H] | 4.109
isopropyl: CCCNC(=O)OCC(C)C | CC[CH]NC(=O)OCC(C)C + [H] | 4.075
phenyl: CCCNC(=O)OCc1ccccc1 | CC[CH]NC(=O)OCc1ccccc1 + [H] | 4.120
trifluoromethyl: CCCNC(=O)OCC(F)(F)F | CC[CH]NC(=O)OCC(F)(F)F + [H] | 4.098
ethyl: CCCNC(=O)OCCC | CC[CH]NC(=O)OCCC + [H] | 4.082
acetyl: CCCNC(=O)OCC(C)=O | CC[CH]NC(=O)OCC(C)=O + [H] | 4.117
amino: CCCNC(=O)OCN | CC[CH]NC(=O)OCN + [H] | 4.068
H: CCCNC(=O)OC | CC[CH]NC(=O)OC + [H] | 4.069
cyano: CCCNC(=O)OCC#N | CC[CH]NC(=O)OCC#N + [H] | 4.098
methylthio: CCCNC(=O)OCSC | CC[CH]NC(=O)OCSC + [H] | 4.082
mercapto: CCCNC(=O)OCS | CC[CH]NC(=O)OCS + [H] | 4.079